Reaction energies (calculated, isolated molecules, 298.15 K, ±0.8 kcal/mol)

| reaction | ΔH (kcal/mol) | Gibbs energy of reaction (kcal/mol) |
| --- | --- | --- |
| NC(O)C(=O)OCO + water (O) = NC(O)C(=O)O + OCO | 2.2 | 1.4 |
| CC(=O)OC=Cc1cccc(N)c1 + nitric acid (O[N+](=O)[O-]) = CC(=O)OC=Cc1cc(N)ccc1[N+](=O)[O-] + water (O) | -28.8 | -26.0 |
| C#CCC(=CC=C)C(=O)[Si](C)(C)C + hydrogen cyanide (C#N) = C#CCC(=CC=C)C(O)(C#N)[Si](C)(C)C | -14.1 | -2.1 |
| NC(=O)CC(O)=CBr + hydrogen bromide (Br) = NC(=O)CC(O)(Br)CBr | -19.0 | -7.6 |
| OB(O)N=CC=CF + hydrogen chloride (Cl) = OB(O)N=CC(Cl)CF | -9.5 | 0.8 |
| C#Cc1cccc(NC(=O)CC(=O)OC)c1 + chlorine (ClCl) = C#Cc1cc(NC(=O)CC(=O)OC)ccc1Cl + hydrogen chloride (Cl) | -28.1 | -27.6 |
| N#CC1(Cl)CCCSC1 + chlorine (ClCl) = N#CC1(Cl)CSCC(Cl)C1 + hydrogen chloride (Cl) | -29.9 | -29.4 |
| CC(C)(C)c1ccc(-c2ccc(N)cc2)o1 + chlorine (ClCl) = CC(C)(C)c1ccc(-c2ccc(N)cc2Cl)o1 + hydrogen chloride (Cl) | -27.8 | -26.9 |
| O=[N+]([O-])OCC=CCO + hydrogen chloride (Cl) = O=[N+]([O-])OCCC(Cl)CO | -18.2 | -6.9 |
| O=C(Cc1ccncc1)OCCl + nitric acid (O[N+](=O)[O-]) = O=C(Cc1ccncc1[N+](=O)[O-])OCCl + water (O) | -27.8 | -25.8 |
| Cc1ccc2cccc(C(=O)O)c2c1 + methane (C) = Cc1ccc2cccc(C)c2c1 + formic acid (O=CO) | 7.5 | 5.4 |
| Cc1ccc(CC(=O)C(=O)O)cc1 + hydroxylamine (NO) = Cc1ccc(CC(=NO)C(=O)O)cc1 + water (O) | -13.8 | -12.0 |